Conformers, computed (isolated molecules, atoms numbered as in the SMILES, hydrogens last, from a machine-learned potential, ±0.004 eV)

**CN(CCSc1cncnn1)[C@@H]1CCSNC[C@@H]1Cc1cnsn1**

conformer: shape | relative energy (eV)
1: C1-N2-C3-C4 66°; N2-C3-C4-S5 176°; C3-C4-S5-C6 -80°; C4-S5-C6-C7 180°; C1-N2-C12-C13 43° | 0.000
2: C1-N2-C3-C4 -88°; N2-C3-C4-S5 175°; C3-C4-S5-C6 -80°; C4-S5-C6-C7 178°; C1-N2-C12-C13 169° | 0.030
3: C1-N2-C3-C4 -68°; N2-C3-C4-S5 -47°; C3-C4-S5-C6 -167°; C4-S5-C6-C7 177°; C1-N2-C12-C13 -168° | 0.186
4: C1-N2-C3-C4 -63°; N2-C3-C4-S5 178°; C3-C4-S5-C6 -79°; C4-S5-C6-C7 179°; C1-N2-C12-C13 -19° | 0.192
5: C1-N2-C3-C4 -78°; N2-C3-C4-S5 -75°; C3-C4-S5-C6 81°; C4-S5-C6-C7 17°; C1-N2-C12-C13 -169° | 0.216

**CN(CCSc1cncnn1)[C@@H]1CCSNC[C@H]1Cc1cnsn1**

1: C1-N2-C3-C4 -68°; N2-C3-C4-S5 -173°; C3-C4-S5-C6 78°; C4-S5-C6-C7 -176°; C1-N2-C12-C13 45° | 0.000
2: C1-N2-C3-C4 -114°; N2-C3-C4-S5 65°; C3-C4-S5-C6 -163°; C4-S5-C6-C7 -174°; C1-N2-C12-C13 -73° | 0.012
3: C1-N2-C3-C4 -73°; N2-C3-C4-S5 172°; C3-C4-S5-C6 -76°; C4-S5-C6-C7 175°; C1-N2-C12-C13 44° | 0.033
4: C1-N2-C3-C4 83°; N2-C3-C4-S5 -177°; C3-C4-S5-C6 -177°; C4-S5-C6-C7 179°; C1-N2-C12-C13 58° | 0.067
5: C1-N2-C3-C4 150°; N2-C3-C4-S5 179°; C3-C4-S5-C6 -180°; C4-S5-C6-C7 -180°; C1-N2-C12-C13 49° | 0.096

**CN(CCc1cn[nH]n1)[C@@H]1SC[C@@H]2NOC[C@@H]2S1**

1: C1-N2-C3-C4 -80°; N2-C3-C4-C5 -66°; C3-C4-C5-C6 64°; C1-N2-C10-S11 68° | 0.000
2: C1-N2-C3-C4 63°; N2-C3-C4-C5 57°; C3-C4-C5-C6 8°; C1-N2-C10-S11 55° | 0.009
3: C1-N2-C3-C4 -178°; N2-C3-C4-C5 59°; C3-C4-C5-C6 -28°; C1-N2-C10-S11 65° | 0.034
4: C1-N2-C3-C4 -75°; N2-C3-C4-C5 -178°; C3-C4-C5-C6 -120°; C1-N2-C10-S11 68° | 0.037
5: C1-N2-C3-C4 -171°; N2-C3-C4-C5 166°; C3-C4-C5-C6 -93°; C1-N2-C10-S11 68° | 0.055

**CN(CCc1cn[nH]n1)[C@@H]1SC[C@@H]2NOC[C@H]2S1**

1: C1-N2-C3-C4 77°; N2-C3-C4-C5 -65°; C3-C4-C5-C6 123°; C1-N2-C10-S11 -179°; N2 on C10 axial; N14 on C13 equatorial; C16 on C17 equatorial | 0.000
2: C1-N2-C3-C4 -76°; N2-C3-C4-C5 -69°; C3-C4-C5-C6 59°; C1-N2-C10-S11 -64°; N2 on C10 axial; N14 on C13 equatorial; C16 on C17 equatorial | 0.024
3: C1-N2-C3-C4 -74°; N2-C3-C4-C5 -177°; C3-C4-C5-C6 100°; C1-N2-C10-S11 69°; N2 on C10 axial; N14 on C13 equatorial; C16 on C17 equatorial | 0.033
4: C1-N2-C3-C4 69°; N2-C3-C4-C5 -176°; C3-C4-C5-C6 88°; C1-N2-C10-S11 -172°; N2 on C10 axial; N14 on C13 equatorial; C16 on C17 equatorial | 0.058
5: C1-N2-C3-C4 -64°; N2-C3-C4-C5 91°; C3-C4-C5-C6 56°; C1-N2-C10-S11 -173°; N2 on C10 axial; N14 on C13 equatorial; C16 on C17 equatorial | 0.061

**CN(CCl)[C@@H](CCOB(O)O)[C@@H]1CNC[C@H]1CO**

1: C1-N2-C3-Cl4 -67°; C1-N2-C5-C6 -172°; N2-C5-C6-C7 -106°; C5-C6-C7-O8 -179°; C6-C7-O8-B9 -175° | 0.000
2: C1-N2-C3-Cl4 -82°; C1-N2-C5-C6 -61°; N2-C5-C6-C7 -58°; C5-C6-C7-O8 -60°; C6-C7-O8-B9 177° | 0.016
3: C1-N2-C3-Cl4 83°; C1-N2-C5-C6 95°; N2-C5-C6-C7 -56°; C5-C6-C7-O8 75°; C6-C7-O8-B9 134° | 0.052
4: C1-N2-C3-Cl4 70°; C1-N2-C5-C6 -20°; N2-C5-C6-C7 -72°; C5-C6-C7-O8 -179°; C6-C7-O8-B9 87° | 0.058
5: C1-N2-C3-Cl4 69°; C1-N2-C5-C6 -43°; N2-C5-C6-C7 -117°; C5-C6-C7-O8 -172°; C6-C7-O8-B9 -89° | 0.097

**CN(CCl)[C@@H](CCOB(O)O)[C@H]1CNC[C@@H]1CO**

1: C1-N2-C3-Cl4 70°; C1-N2-C5-C6 -24°; N2-C5-C6-C7 -81°; C5-C6-C7-O8 -61°; C6-C7-O8-B9 -80° | 0.000
2: C1-N2-C3-Cl4 68°; C1-N2-C5-C6 57°; N2-C5-C6-C7 -102°; C5-C6-C7-O8 -68°; C6-C7-O8-B9 179° | 0.030